**Computed enthalpies of homolysis (isolated molecules, 298.15 K, some bonds left out, machine-learned potential, ±0.5 kcal/mol)**

FC(F)(F)OC=CC=CS

| bond | radicals formed | enthalpy of homolysis (kcal/mol) |
| --- | --- | --- |
| C-F | fluorine atom ([F]) + F[C](F)OC=CC=CS | 128.4 |
| C-C | [CH]=COC(F)(F)F + [CH]=CS | 120.1 |
| C-H | FC(F)(F)O[C]=CC=CS + hydrogen atom ([H]) | 113.3 |
| C-O | [O]C(F)(F)F + [CH]=CC=CS | 110.5 |
| C-H | FC(F)(F)OC=CC=[C]S + hydrogen atom ([H]) | 105.8 |
| C-H | FC(F)(F)OC=C[C]=CS + hydrogen atom ([H]) | 103.5 |
| C-H | FC(F)(F)OC=[C]C=CS + hydrogen atom ([H]) | 101.4 |
| C-S | [CH]=CC=COC(F)(F)F + sulfanyl radical ([SH]) | 87.9 |
| S-H | FC(F)(F)OC=CC=C[S] + hydrogen atom ([H]) | 77.3 |
| C-O | F[C](F)F + [O]C=CC=CS | 68.5 |

O=C=CC=Cc1ccco1

| bond | radicals formed | enthalpy of homolysis (kcal/mol) |
| --- | --- | --- |
| C-C | [CH]=CC=C=O + [c]1ccco1 | 128.4 |
| C-H | O=C=CC=Cc1[c]cco1 + hydrogen atom ([H]) | 120.0 |
| C-H | O=C=CC=Cc1c[c]co1 + hydrogen atom ([H]) | 119.9 |
| C-H | O=C=CC=Cc1cc[c]o1 + hydrogen atom ([H]) | 119.9 |
| C-C | [CH]=C=O + [CH]=Cc1ccco1 | 109.6 |
| C-H | O=C=C[C]=Cc1ccco1 + hydrogen atom ([H]) | 107.2 |
| C-H | O=C=CC=[C]c1ccco1 + hydrogen atom ([H]) | 106.3 |
| C-H | O=C=[C]C=Cc1ccco1 + hydrogen atom ([H]) | 91.4 |

O=C(Nc1ccnnc1)c1ccc(F)c(B(O)O)c1F

| bond | radicals formed | enthalpy of homolysis (kcal/mol) |
| --- | --- | --- |
| B-O | O=C(Nc1ccnnc1)c1ccc(F)c([B]O)c1F + hydroxyl radical ([OH]) | 149.1 |
| C-F | O=C(Nc1ccnnc1)c1cc[c]c(B(O)O)c1F + fluorine atom ([F]) | 125.9 |
| C-F | O=C(Nc1ccnnc1)c1[c]c(B(O)O)c(F)cc1 + fluorine atom ([F]) | 123.2 |
| C-B | O=C(Nc1ccnnc1)c1ccc(F)[c]c1F + O[B]O | 122.8 |
| C-H | O=C(Nc1ccnnc1)c1c[c]c(F)c(B(O)O)c1F + hydrogen atom ([H]) | 116.3 |
| C-H | O=C(Nc1ccnnc1)c1[c]cc(F)c(B(O)O)c1F + hydrogen atom ([H]) | 116.0 |
| O-H | [O]B(O)c1c(F)ccc(C(=O)Nc2ccnnc2)c1F + hydrogen atom ([H]) | 115.8 |
| C-H | O=C(Nc1[c]cnnc1)c1ccc(F)c(B(O)O)c1F + hydrogen atom ([H]) | 112.7 |
| C-N | [NH]C(=O)c1ccc(F)c(B(O)O)c1F + [c]1ccnnc1 | 110.9 |
| C-H | O=C(Nc1c[c]nnc1)c1ccc(F)c(B(O)O)c1F + hydrogen atom ([H]) | 109.1 |
| C-H | O=C(Nc1[c]nncc1)c1ccc(F)c(B(O)O)c1F + hydrogen atom ([H]) | 107.2 |
| C-C | O=[C]Nc1ccnnc1 + OB(O)c1c(F)[c]ccc1F | 103.4 |
| N-H | O=C([N]c1ccnnc1)c1ccc(F)c(B(O)O)c1F + hydrogen atom ([H]) | 102.1 |
| C-N | O=[C]c1ccc(F)c(B(O)O)c1F + [NH]c1ccnnc1 | 87.9 |

C#CCC(C)(C)C=O

| bond | radicals formed | enthalpy of homolysis (kcal/mol) |
| --- | --- | --- |
| C-H | [C]#CCC(C)(C)C=O + hydrogen atom ([H]) | 133.2 |
| C-C | [C]#C + [CH2]C(C)(C)C=O | 125.5 |
| C-H | C#CCC([CH2])(C)C=O + hydrogen atom ([H]) | 102.0 |
| C-H | C#C[CH]C(C)(C)C=O + hydrogen atom ([H]) | 90.1 |
| C-H | C#CCC(C)(C)[C]=O + hydrogen atom ([H]) | 89.5 |
| C-C | C#CC[C](C)C + formyl radical ([CH]=O) | 82.1 |
| C-C | C#CC[C](C)C=O + methyl radical ([CH3]) | 79.1 |
| C-C | C#C[CH2] + C[C](C)C=O | 65.6 |

CC(=S)OCS(C)=O

| bond | radicals formed | enthalpy of homolysis (kcal/mol) |
| --- | --- | --- |
| C-H | [CH2]S(=O)COC(C)=S + hydrogen atom ([H]) | 102.1 |
| C-H | CC(=S)O[CH]S(C)=O + hydrogen atom ([H]) | 98.3 |
| C-C | methyl radical ([CH3]) + CS(=O)CO[C]=S | 91.8 |
| C-H | [CH2]C(=S)OCS(C)=O + hydrogen atom ([H]) | 91.2 |
| C-O | CC([O])=S + [CH2]S(C)=O | 60.0 |
| C-S | CC(=S)OC[S]=O + methyl radical ([CH3]) | 54.1 |
| C-S | [CH2]OC(C)=S + C[S]=O | 49.5 |

CCC1C=C1P(C)C

| bond | radicals formed | enthalpy of homolysis (kcal/mol) |
| --- | --- | --- |
| C-H | CCC1[C]=C1P(C)C + hydrogen atom ([H]) | 106.8 |
| C-H | [CH2]CC1C=C1P(C)C + hydrogen atom ([H]) | 101.6 |
| C-H | CC[C]1C=C1P(C)C + hydrogen atom ([H]) | 98.3 |
| C-H | [CH2]P(C)C1=CC1CC + hydrogen atom ([H]) | 98.2 |
| C-H | C[CH]C1C=C1P(C)C + hydrogen atom ([H]) | 94.6 |
| C-C | ethyl radical ([CH2]C) + CP(C)C1=C[CH]1 | 89.1 |
| C-P | CCC1[C]=C1 + C[P]C | 86.0 |
| C-C | methyl radical ([CH3]) + [CH2]C1C=C1P(C)C | 84.9 |
| C-P | CCC1C=C1[P]C + methyl radical ([CH3]) | 69.6 |

CC(C)(C)CNS(=O)(=O)CS

| bond | radicals formed | enthalpy of homolysis (kcal/mol) |
| --- | --- | --- |
| C-H | [CH2]C(C)(C)CNS(=O)(=O)CS + hydrogen atom ([H]) | 102.1 |
| N-H | CC(C)(C)C[N]S(=O)(=O)CS + hydrogen atom ([H]) | 101.1 |
| C-H | CC(C)(C)[CH]NS(=O)(=O)CS + hydrogen atom ([H]) | 95.4 |
| C-H | CC(C)(C)CNS(=O)(=O)[CH]S + hydrogen atom ([H]) | 92.9 |
| C-N | [CH2]C(C)(C)C + [NH]S(=O)(=O)CS | 92.3 |
| S-H | CC(C)(C)CNS(=O)(=O)C[S] + hydrogen atom ([H]) | 88.9 |
| C-C | methyl radical ([CH3]) + C[C](C)CNS(=O)(=O)CS | 88.3 |
| C-C | tert-butyl radical (C[C](C)C) + [CH2]NS(=O)(=O)CS | 83.5 |
| C-S | [CH2]S(=O)(=O)NCC(C)(C)C + sulfanyl radical ([SH]) | 76.7 |
| N-S | CC(C)(C)C[NH] + O=[S](=O)CS | 76.4 |
| C-S | CC(C)(C)CN[S](=O)=O + [CH2]S | 68.0 |

CSc1cccc(N(C)C)c1

| bond | radicals formed | enthalpy of homolysis (kcal/mol) |
| --- | --- | --- |
| C-H | CSc1[c]ccc(N(C)C)c1 + hydrogen atom ([H]) | 112.4 |
| C-H | CSc1cc[c]c(N(C)C)c1 + hydrogen atom ([H]) | 111.5 |
| C-H | CSc1c[c]cc(N(C)C)c1 + hydrogen atom ([H]) | 111.1 |
| C-H | CSc1[c]c(N(C)C)ccc1 + hydrogen atom ([H]) | 109.8 |
| C-N | CSc1c[c]ccc1 + C[N]C | 93.6 |
| C-H | [CH2]Sc1cccc(N(C)C)c1 + hydrogen atom ([H]) | 92.7 |
| C-H | [CH2]N(C)c1cccc(SC)c1 + hydrogen atom ([H]) | 90.2 |
| C-S | C[S] + CN(C)c1c[c]ccc1 | 85.3 |
| C-N | C[N]c1cccc(SC)c1 + methyl radical ([CH3]) | 69.4 |
| C-S | methyl radical ([CH3]) + CN(C)c1cccc([S])c1 | 66.1 |